Calculated enthalpies of homolysis of CP(C)CC(=O)C(=O)Cc1cccs1 (isolated molecules, 298.15 K, ±0.03 eV)

bond: radicals formed; enthalpy of homolysis (eV)
- C-P: C[P]C + [CH2]C(=O)C(=O)Cc1cccs1; 3.030
- C-C: CP(C)CC(=O)[C]=O + [CH2]c1cccs1; 3.056
- C-P: methyl radical ([CH3]) + C[P]CC(=O)C(=O)Cc1cccs1; 3.274
- C-C: CP(C)C[C]=O + O=[C]Cc1cccs1; 3.320
- C-H: CP(C)CC(=O)C(=O)[CH]c1cccs1 + hydrogen atom ([H]); 3.542
- C-C: [CH2]P(C)C + O=[C]C(=O)Cc1cccs1; 3.572
- C-H: CP(C)[CH]C(=O)C(=O)Cc1cccs1 + hydrogen atom ([H]); 3.852
- C-H: [CH2]P(C)CC(=O)C(=O)Cc1cccs1 + hydrogen atom ([H]); 4.232
- C-C: [CH2]C(=O)C(=O)CP(C)C + [c]1cccs1; 4.422
- C-H: CP(C)CC(=O)C(=O)Cc1c[c]cs1 + hydrogen atom ([H]); 5.010
- C-H: CP(C)CC(=O)C(=O)Cc1[c]ccs1 + hydrogen atom ([H]); 5.037
- C-H: CP(C)CC(=O)C(=O)Cc1cc[c]s1 + hydrogen atom ([H]); 5.107